**Bond lengths and angles, calculated (isolated molecules, atoms numbered as in the SMILES, hydrogens last)**

C=C[C@H]1CCC[C@@H](CO)C1:

bond,length (Å)
C1=C2,1.332
C2-C3,1.496
C3-C4,1.531
C4-C5,1.524
C5-C6,1.524
C6-C7,1.525
C7-C8,1.514
C8-O9,1.422
C7-C10,1.526
C10-C3,1.531

angle,value (degrees)
C1-C2-C3,124.9
C2-C3-C4,111.0
C2-C3-C10,110.8
C4-C3-C10,109.9
C3-C4-C5,111.6
C4-C5-C6,111.3
C5-C6-C7,111.3
C6-C7-C8,111.7
C6-C7-C10,110.5
C8-C7-C10,110.1
C7-C8-O9,108.7
C7-C10-C3,112.2

CC(=O)[C@](O)(C#N)CCF:

bond,length (Å)
C1-C2,1.495
C2=O3,1.208
C2-C4,1.555
C4-O5,1.394
C4-C6,1.483
C6#N7,1.157
C4-C8,1.535
C8-C9,1.507
C9-F10,1.394

angle,value (degrees)
C1-C2-O3,124.1
C1-C2-C4,118.9
O3-C2-C4,116.9
C2-C4-O5,109.0
C2-C4-C6,106.3
C2-C4-C8,113.3
O5-C4-C6,110.4
O5-C4-C8,109.6
C6-C4-C8,108.2
C4-C6-N7,177.7
C4-C8-C9,112.7
C8-C9-F10,109.6

Nc1ccc([C@H](C=O)/C=C/[N+](=O)[O-])cc1:

bond,length (Å)
N1-C2,1.391
C2:C3,1.396
C3:C4,1.388
C4:C5,1.392
C5-C6,1.510
C6-C7,1.519
C7=O8,1.205
C6-C9,1.499
C9=C10,1.326
C10-N11,1.457
N11=O12,1.225
N11-O13,1.221
C5:C14,1.396
C14:C15,1.386
C15:C2,1.398

angle,value (degrees)
N1-C2-C3,120.7
N1-C2-C15,120.6
C3-C2-C15,118.6
C2-C3-C4,120.4
C3-C4-C5,121.1
C4-C5-C6,121.4
C4-C5-C14,118.2
C6-C5-C14,120.3
C5-C6-C7,109.1
C5-C6-C9,115.4
C7-C6-C9,110.9
C6-C7-O8,124.5
C6-C9-C10,123.6
C9-C10-N11,120.4

Nc1ccc([C@H](C=O)/C=C\[N+](=O)[O-])cc1:

bond,length (Å)
N1-C2,1.393
C2:C3,1.397
C3:C4,1.387
C4:C5,1.393
C5-C6,1.520
C6-C7,1.515
C7=O8,1.206
C6-C9,1.497
C9=C10,1.332
C10-N11,1.451
N11=O12,1.226
N11-O13,1.224
C5:C14,1.395
C14:C15,1.386
C15:C2,1.397

angle,value (degrees)
N1-C2-C3,120.6
N1-C2-C15,120.6
C3-C2-C15,118.7
C2-C3-C4,120.6
C3-C4-C5,120.8
C4-C5-C6,121.2
C4-C5-C14,118.5
C6-C5-C14,120.2
C5-C6-C7,107.6
C5-C6-C9,111.1
C7-C6-C9,110.8
C6-C7-O8,124.7
C6-C9-C10,129.9
C9-C10-N11,125.0

C=C/C=C/[C@H]1C[C@H]1C=O:

bond,length (Å)
C1=C2,1.339
C2-C3,1.451
C3=C4,1.341
C4-C5,1.470
C5-C6,1.492
C6-C7,1.503
C7-C8,1.476
C8=O9,1.211
C7-C5,1.542

angle,value (degrees)
C1-C2-C3,123.7
C2-C3-C4,123.3
C3-C4-C5,123.0
C4-C5-C6,120.8
C4-C5-C7,121.2
C6-C5-C7,59.4
C5-C6-C7,62.0
C6-C7-C8,118.9
C6-C7-C5,58.7
C8-C7-C5,118.9
C7-C8-O9,124.5

C=C/C=C\[C@H]1C[C@H]1C=O:

bond,length (Å)
C1=C2,1.339
C2-C3,1.453
C3=C4,1.344
C4-C5,1.472
C5-C6,1.494
C6-C7,1.502
C7-C8,1.477
C8=O9,1.211
C7-C5,1.543

angle,value (degrees)
C1-C2-C3,122.9
C2-C3-C4,126.6
C3-C4-C5,125.5
C4-C5-C6,120.0
C4-C5-C7,120.6
C6-C5-C7,59.3
C5-C6-C7,62.0
C6-C7-C8,119.0
C6-C7-C5,58.7
C8-C7-C5,119.1
C7-C8-O9,124.5